Distorted molecules, calculated positions (Å) and forces (eV/Å, ±0.009). Atoms in the order of the SMILES, hydrogens last

# [SiH3]CCCl

Energy above the relaxed shape: 0.382 eV

atom x y z Fx Fy Fz
Si1 0.335 0.547 1.360 -1.664 0.383 1.584
C2 0.530 -0.227 -0.268 1.057 1.131 -1.682
C3 -0.699 -0.377 -1.097 -2.460 2.078 1.631
Cl4 -0.428 -1.088 -2.629 0.341 -0.495 -1.486
H5 -0.332 1.907 1.262 0.411 -0.549 -0.070
H6 -0.662 -0.314 2.168 0.775 0.535 -0.380
H7 1.613 0.684 2.077 0.043 -0.066 -0.035
H8 1.022 -1.171 -0.194 0.418 -0.719 0.140
H9 1.194 0.430 -0.862 0.129 -0.290 0.347
H10 -1.369 -1.041 -0.554 -0.313 0.039 -0.163
H11 -1.277 0.650 -1.221 1.262 -2.047 0.116

# C=C(N)CO/C=C\C

Energy above the relaxed shape: 3.768 eV

atom x y z Fx Fy Fz
C1 0.667 -1.878 -2.238 -0.890 -0.303 6.213
C2 0.650 -1.679 -0.801 7.098 6.816 -12.043
N3 0.151 -2.226 0.148 -2.253 -10.679 0.120
C4 1.467 -0.494 -0.344 0.118 4.081 -3.768
O5 0.604 0.381 0.382 1.757 -0.435 3.914
C6 -0.403 1.039 -0.106 -3.790 0.422 -4.705
C7 -1.331 1.873 0.531 6.253 -3.575 1.916
C8 -1.050 2.227 2.004 -3.020 -1.530 -0.482
H9 0.280 -2.803 -2.475 -0.947 -1.731 -1.324
H10 1.246 -1.318 -2.882 1.032 1.030 -0.852
H11 -0.138 -1.773 0.832 -2.760 5.295 7.902
H12 -0.459 -2.969 -0.071 -0.687 -1.083 0.021
H13 1.853 0.275 -1.221 -0.938 -2.483 1.330
H14 2.400 -0.638 0.192 -0.512 -0.505 0.734
H15 -0.581 0.694 -1.306 0.211 1.291 3.111
H16 -2.027 2.266 -0.078 -2.361 1.434 -1.466
H17 -1.059 3.258 2.110 0.205 2.019 0.362
H18 -0.232 1.801 2.527 1.256 -0.444 -0.484
H19 -1.896 1.857 2.635 0.228 0.381 -0.499

# O=C(O)[C@@H]([SiH3])Nc1cccs1

Energy above the relaxed shape: 1.316 eV

atom x y z Fx Fy Fz
O1 -2.403 1.669 -1.306 0.552 0.693 -0.644
C2 -1.213 1.882 -1.375 -0.545 -1.595 1.796
O3 -0.619 2.803 -2.122 -0.247 0.230 -0.214
C4 -0.212 1.072 -0.530 -2.794 -2.925 -2.414
Si5 0.771 2.163 0.494 1.067 -0.466 3.550
N6 -1.030 0.038 0.234 3.510 0.809 0.817
C7 -0.457 -1.201 0.532 4.040 3.623 -2.298
C8 0.883 -1.534 0.352 2.239 1.601 -1.311
C9 1.194 -2.886 0.728 2.881 2.216 -1.306
C10 0.141 -3.461 1.225 -2.578 -2.521 1.053
S11 -1.222 -2.454 1.123 -3.762 -3.357 2.268
H12 -1.355 3.245 -2.560 0.061 0.314 -0.296
H13 0.294 0.503 -1.351 0.382 0.472 0.698
H14 1.851 2.804 -0.180 0.561 0.507 -0.621
H15 -0.146 3.069 1.193 -0.110 0.353 -0.262
H16 1.346 1.325 1.676 -0.296 0.583 -1.094
H17 -1.962 -0.012 0.036 -2.672 0.404 -0.904
H18 1.688 -0.812 -0.095 -1.748 -1.449 0.970
H19 2.173 -3.365 0.602 -0.517 0.400 0.140
H20 0.003 -4.485 1.536 -0.024 0.111 0.071

# O=C(CCO)Cc1ccc(C(F)(F)F)cc1

Energy above the relaxed shape: 0.661 eV

atom x y z Fx Fy Fz
O1 -0.515 -1.179 -2.586 0.215 -0.753 -0.185
C2 -0.492 -0.074 -2.097 -0.164 -0.164 -0.792
C3 -1.760 0.684 -1.897 -0.696 -2.644 1.667
C4 -3.020 -0.164 -2.159 0.663 -0.477 2.366
O5 -3.135 -0.557 -3.461 -0.418 -0.113 -1.472
C6 0.803 0.571 -1.696 0.182 -0.100 -0.354
C7 0.998 0.287 -0.237 0.646 1.660 0.204
C8 1.305 -0.969 0.206 -0.531 -0.628 -0.285
C9 1.440 -1.180 1.572 0.929 -3.412 -0.498
C10 1.400 -0.188 2.468 -0.326 2.418 2.000
C11 1.602 -0.490 3.974 -0.908 -0.068 -2.299
F12 2.749 -1.147 4.152 -0.227 0.166 0.546
F13 1.606 0.650 4.659 0.104 -0.511 0.473
F14 0.585 -1.285 4.409 0.876 0.620 0.216
C15 1.142 1.148 2.034 0.503 -3.931 -1.281
C16 0.964 1.351 0.696 -0.395 0.177 -0.695
H17 -1.775 1.482 -2.520 0.084 2.727 -1.843
H18 -1.755 1.009 -0.872 -0.118 0.487 0.558
H19 -3.906 0.417 -1.869 0.207 -0.182 -0.222
H20 -2.963 -1.069 -1.476 -0.184 0.913 -0.524
H21 -2.396 -1.136 -3.644 0.169 -0.127 -0.021
H22 1.623 0.153 -2.295 -0.322 -0.030 0.179
H23 0.740 1.633 -1.915 0.070 0.183 0.257
H24 1.345 -1.794 -0.510 0.067 0.215 0.366
H25 1.661 -2.223 1.922 -0.281 1.124 -0.333
H26 1.074 1.889 2.704 -0.128 2.602 2.207
H27 0.768 2.368 0.373 -0.014 -0.151 -0.234

# COC(=O)[C@@H](O)/C=C\C(=O)Cl

Energy above the relaxed shape: 2.803 eV

atom x y z Fx Fy Fz
C1 0.623 -0.280 2.696 1.232 -2.365 -1.973
O2 0.368 -0.141 1.285 -2.190 2.300 1.661
C3 0.805 -1.030 0.475 -8.140 12.632 -5.063
O4 1.468 -1.864 0.616 9.174 -12.637 2.752
C5 0.497 -0.498 -1.047 3.483 -1.135 0.545
O6 0.959 -1.566 -1.816 0.660 -1.350 -0.721
C7 -0.834 -0.265 -1.410 -1.558 -3.543 1.464
C8 -1.564 0.783 -1.274 -2.146 2.987 -0.377
C9 -0.982 2.048 -0.998 5.687 5.643 1.648
O10 0.225 2.464 -0.693 -6.498 -2.918 -1.660
Cl11 -2.247 3.480 -1.151 0.980 -1.475 0.134
H12 0.157 0.464 3.225 -0.933 2.100 0.757
H13 1.710 -0.232 2.722 -0.139 -0.381 1.017
H14 0.142 -1.216 2.974 0.703 -0.203 0.421
H15 1.099 0.366 -1.303 0.434 0.362 0.761
H16 1.515 -2.157 -1.260 -0.553 0.735 -0.455
H17 -1.352 -1.206 -1.394 -0.493 -0.371 -1.022
H18 -2.635 0.840 -1.457 0.296 -0.380 0.109

# CC(=O)O[C@@H]1CC[C@H](C=O)C1

Energy above the relaxed shape: 3.859 eV

atom x y z Fx Fy Fz
C1 -2.367 0.402 -1.901 -1.563 -2.279 -3.963
C2 -1.910 -0.552 -0.806 -1.971 3.128 -4.631
O3 -2.078 -1.694 -0.716 -1.004 -4.572 -0.143
O4 -1.244 0.149 -0.015 3.632 2.486 2.606
C5 -0.568 -0.600 0.926 1.940 -1.419 5.869
C6 0.113 0.475 1.950 0.009 -2.388 -0.082
C7 1.433 0.959 1.247 -2.124 1.433 0.198
C8 1.700 -0.183 0.290 1.161 -0.328 -1.490
C9 1.768 0.305 -1.285 -1.606 2.240 5.244
O10 1.591 1.495 -1.484 0.576 -1.799 -1.265
C11 0.790 -1.409 0.589 -6.521 11.210 -13.927
H12 -1.580 0.859 -2.555 -0.087 -0.806 0.973
H13 -3.054 -0.218 -2.688 1.477 1.492 1.975
H14 -2.918 1.247 -1.579 -0.665 0.542 0.793
H15 -1.340 -1.313 1.426 1.469 1.334 -0.586
H16 -0.667 1.138 2.134 -0.843 1.969 0.223
H17 0.286 0.004 2.953 0.106 -0.014 -1.017
H18 1.167 1.927 0.719 0.411 -1.277 0.149
H19 2.259 1.271 1.916 -0.490 -0.750 -0.179
H20 2.686 -0.546 0.429 1.430 -0.235 0.077
H21 1.944 -0.523 -1.901 0.381 -0.870 -1.991
H22 0.988 -1.995 1.216 3.107 -8.553 9.043
H23 0.473 -1.789 -0.481 1.175 -0.542 2.124